## Bond dissociation enthalpy by substituent, calculated (gas phase, 298.15 K, machine-learned potential, ±0.5 kcal/mol)

| substituent | molecule | product | bond dissociation enthalpy (kcal/mol) |
| --- | --- | --- | --- |
| propynyl | CC#Cc1ccc(CCO)cc1 | CC#Cc1c[c]c(CCO)cc1 + [H] | 112.8 |
| methoxy | COc1ccc(CCO)cc1 | COc1c[c]c(CCO)cc1 + [H] | 112.5 |
| hydroxy | OCCc1ccc(O)cc1 | OCCc1[c]cc(O)cc1 + [H] | 112.6 |
| cyano | N#Cc1ccc(CCO)cc1 | N#Cc1c[c]c(CCO)cc1 + [H] | 113.5 |
| nitro | O=[N+]([O-])c1ccc(CCO)cc1 | O=[N+]([O-])c1c[c]c(CCO)cc1 + [H] | 113.6 |
| methyl | Cc1ccc(CCO)cc1 | Cc1c[c]c(CCO)cc1 + [H] | 112.4 |
| fluoromethyl | OCCc1ccc(CF)cc1 | OCCc1[c]cc(CF)cc1 + [H] | 112.9 |
| allyl | C=CCc1ccc(CCO)cc1 | C=CCc1c[c]c(CCO)cc1 + [H] | 112.6 |

| substituent | molecule | product | bond dissociation enthalpy (kcal/mol) |
| --- | --- | --- | --- |
| fluoro | Fc1nc(C(F)(F)F)c[nH]1 | Fc1nc(C(F)(F)F)[c][nH]1 + [H] | 122.3 |
| bromo | FC(F)(F)c1c[nH]c(Br)n1 | FC(F)(F)c1[c][nH]c(Br)n1 + [H] | 122.0 |
| formyl | O=Cc1nc(C(F)(F)F)c[nH]1 | O=Cc1nc(C(F)(F)F)[c][nH]1 + [H] | 121.9 |
| hydroxy | Oc1nc(C(F)(F)F)c[nH]1 | Oc1nc(C(F)(F)F)[c][nH]1 + [H] | 122.3 |
| acetoxy | CC(=O)Oc1nc(C(F)(F)F)c[nH]1 | CC(=O)Oc1nc(C(F)(F)F)[c][nH]1 + [H] | 122.0 |
| aminomethyl | NCc1nc(C(F)(F)F)c[nH]1 | NCc1nc(C(F)(F)F)[c][nH]1 + [H] | 121.6 |
| acetamido | CC(=O)Nc1nc(C(F)(F)F)c[nH]1 | CC(=O)Nc1nc(C(F)(F)F)[c][nH]1 + [H] | 122.3 |
| acetyl | CC(=O)c1nc(C(F)(F)F)c[nH]1 | CC(=O)c1nc(C(F)(F)F)[c][nH]1 + [H] | 121.9 |
| methylsulfonyl | CS(=O)(=O)c1nc(C(F)(F)F)c[nH]1 | CS(=O)(=O)c1nc(C(F)(F)F)[c][nH]1 + [H] | 122.4 |
| methoxycarbonyl | COC(=O)c1nc(C(F)(F)F)c[nH]1 | COC(=O)c1nc(C(F)(F)F)[c][nH]1 + [H] | 122.0 |
| phenyl | FC(F)(F)c1c[nH]c(-c2ccccc2)n1 | FC(F)(F)c1[c][nH]c(-c2ccccc2)n1 + [H] | 121.8 |
| dimethylamino | CN(C)c1nc(C(F)(F)F)c[nH]1 | CN(C)c1nc(C(F)(F)F)[c][nH]1 + [H] | 121.5 |

| substituent | molecule | product | bond dissociation enthalpy (kcal/mol) |
| --- | --- | --- | --- |
| acetamido | CC(=O)Nc1ccc(C(C)(C)C)nn1 | CC(=O)Nc1[c]cc(C(C)(C)C)nn1 + [H] | 112.5 |
| chloro | CC(C)(C)c1ccc(Cl)nn1 | CC(C)(C)c1c[c]c(Cl)nn1 + [H] | 112.3 |
| carboxy | CC(C)(C)c1ccc(C(=O)O)nn1 | CC(C)(C)c1c[c]c(C(=O)O)nn1 + [H] | 114.1 |
| mercapto | CC(C)(C)c1ccc(S)nn1 | CC(C)(C)c1c[c]c(S)nn1 + [H] | 111.0 |
| isopropyl | CC(C)c1ccc(C(C)(C)C)nn1 | CC(C)c1[c]cc(C(C)(C)C)nn1 + [H] | 110.0 |
| hydroxymethyl | CC(C)(C)c1ccc(CO)nn1 | CC(C)(C)c1c[c]c(CO)nn1 + [H] | 110.9 |
| vinyl | C=Cc1ccc(C(C)(C)C)nn1 | C=Cc1[c]cc(C(C)(C)C)nn1 + [H] | 109.7 |
| methoxycarbonyl | COC(=O)c1ccc(C(C)(C)C)nn1 | COC(=O)c1[c]cc(C(C)(C)C)nn1 + [H] | 112.9 |
| trifluoromethyl | CC(C)(C)c1ccc(C(F)(F)F)nn1 | CC(C)(C)c1c[c]c(C(F)(F)F)nn1 + [H] | 112.0 |
| aminomethyl | CC(C)(C)c1ccc(CN)nn1 | CC(C)(C)c1c[c]c(CN)nn1 + [H] | 110.9 |
| methylsulfonyl | CC(C)(C)c1ccc(S(C)(=O)=O)nn1 | CC(C)(C)c1c[c]c(S(C)(=O)=O)nn1 + [H] | 113.8 |
| methoxy | COc1ccc(C(C)(C)C)nn1 | COc1[c]cc(C(C)(C)C)nn1 + [H] | 112.3 |